# Calculated geometry and vibrations of CC(=O)O[C@H]1CCCO1, C6H10O3 (isolated molecules, Å, at the energy minimum)

Harmonic vibrations (cm^-1): 54, 65, 74, 101, 174, 224, 336, 421, 490, 606, 621, 654, 760, 858, 879, 926, 935, 954, 976, 990, 1035, 1058, 1073, 1130, 1166, 1205, 1226, 1261, 1296, 1326, 1344, 1353, 1392, 1409, 1418, 1481, 1488, 1491, 1506, 1539, 1789, 3059, 3066, 3072, 3080, 3108, 3135, 3141, 3145, 3148, 3181
Zero-point energy: 100.4 kcal/mol
Entropy at 298.15 K (vibrations below 60 cm^-1 counted as 60): 400.6 J/(mol K)
Rotational constants (GHz): 3.598, 1.025, 0.977

19
CC(=O)O[C@H]1CCCO1
C -0.5407 -1.4780 1.2900
H -2.1810 -1.2380 -0.1153
O -1.1217 0.8253 1.3173
C -0.8939 0.4539 0.0060
O 0.0040 0.7000 -2.4796
H 0.5400 -1.5855 1.2233
H 2.4527 1.3487 -2.8341
H -0.6262 -1.4925 -0.9212
O 0.4932 0.7649 -0.2865
H -0.1217 -0.0463 2.8991
C 2.2324 1.2759 -1.7754
H -1.5150 1.0476 -0.6563
H -1.8350 -0.4708 2.7341
H 2.4152 2.2299 -1.2855
C -1.1100 -1.0431 -0.0592
H -0.9598 -2.4140 1.6495
H 2.8777 0.5361 -1.3064
C -0.9069 -0.2992 2.1897
C 0.7967 0.8852 -1.5895